Computed conformers (gas phase, atoms numbered as in the SMILES, hydrogens last, ±0.4 kJ/mol)

**NN[C@H](N[C@@H]1C[C@H](F)[C@]2(/C(=N\O)C(N)=O)OCN[C@@H]12)c1ccsn1**

{"conformer": "1", "shape": "H25-N1-N2-C3 85°; N1-N2-C3-N4 -103°; N2-C3-N4-C5 61°; C3-N4-C5-C6 -178°; C7-C9-C10-N11 -76°; hydrogen bond N1-H···O15 2.25 Å; hydrogen bond N2-H···N24 2.15 Å; hydrogen bond O12-H···O16 1.81 Å; hydrogen bond N18-H···O15 2.08 Å", "energy_above_the_lowest_kj_per_mol": 0.0}
{"conformer": "2", "shape": "H25-N1-N2-C3 74°; N1-N2-C3-N4 -62°; N2-C3-N4-C5 154°; C3-N4-C5-C6 -169°; C7-C9-C10-N11 133°; hydrogen bond O12-H···N18 1.68 Å; hydrogen bond N14-H···O16 2.21 Å", "energy_above_the_lowest_kj_per_mol": 21.3}

**CC[C@H]1C[C@H](C(=O)OC)CCC1=O**

{"conformer": "1", "shape": "C1-C2-C3-C4 168°; C4-C5-C6-O7 -128°; C5-C6-O8-C9 179°", "energy_above_the_lowest_kj_per_mol": 0.0}
{"conformer": "2", "shape": "C1-C2-C3-C4 69°; C4-C5-C6-O7 -129°; C5-C6-O8-C9 179°", "energy_above_the_lowest_kj_per_mol": 1.3}
{"conformer": "3", "shape": "C1-C2-C3-C4 63°; C4-C5-C6-O7 6°; C5-C6-O8-C9 -179°", "energy_above_the_lowest_kj_per_mol": 2.1}
{"conformer": "4", "shape": "C1-C2-C3-C4 -54°; C4-C5-C6-O7 -133°; C5-C6-O8-C9 178°", "energy_above_the_lowest_kj_per_mol": 3.3}
{"conformer": "5", "shape": "C1-C2-C3-C4 -57°; C4-C5-C6-O7 6°; C5-C6-O8-C9 -179°", "energy_above_the_lowest_kj_per_mol": 3.9}

**CC[C@H]1C[C@@H](C(=O)OC)CCC1=O**

{"conformer": "1", "shape": "C1-C2-C3-C4 166°; C4-C5-C6-O7 104°; C5-C6-O8-C9 178°", "energy_above_the_lowest_kj_per_mol": 0.0}
{"conformer": "2", "shape": "C1-C2-C3-C4 165°; C4-C5-C6-O7 16°; C5-C6-O8-C9 -178°", "energy_above_the_lowest_kj_per_mol": 0.3}
{"conformer": "3", "shape": "C1-C2-C3-C4 165°; C4-C5-C6-O7 -119°; C5-C6-O8-C9 -180°", "energy_above_the_lowest_kj_per_mol": 2.6}
{"conformer": "4", "shape": "C1-C2-C3-C4 -55°; C4-C5-C6-O7 103°; C5-C6-O8-C9 178°", "energy_above_the_lowest_kj_per_mol": 2.9}
{"conformer": "5", "shape": "C1-C2-C3-C4 63°; C4-C5-C6-O7 -119°; C5-C6-O8-C9 180°", "energy_above_the_lowest_kj_per_mol": 4.0}

**CN(C)[C@]1(NN)CC[C@@H](CO)NC[C@H](S)C1**

{"conformer": "1", "shape": "C1-N2-C4-N5 -168°; N2-C4-N5-N6 48°; C4-N5-N6-H24 90°; C8-C9-C10-O11 59°; C9-C10-O11-H33 38°; hydrogen bond N6-H···N2 2.26 Å", "energy_above_the_lowest_kj_per_mol": 0.0}
{"conformer": "2", "shape": "C1-N2-C4-N5 63°; N2-C4-N5-N6 49°; C4-N5-N6-H24 90°; C8-C9-C10-O11 62°; C9-C10-O11-H33 168°; hydrogen bond N6-H···N2 2.26 Å", "energy_above_the_lowest_kj_per_mol": 1.1}
{"conformer": "3", "shape": "C1-N2-C4-N5 62°; N2-C4-N5-N6 49°; C4-N5-N6-H24 89°; C8-C9-C10-O11 -61°; C9-C10-O11-H33 74°; hydrogen bond N6-H···N2 2.26 Å", "energy_above_the_lowest_kj_per_mol": 1.9}
{"conformer": "4", "shape": "C1-N2-C4-N5 174°; N2-C4-N5-N6 -58°; C4-N5-N6-H24 -175°; C8-C9-C10-O11 -65°; C9-C10-O11-H33 179°", "energy_above_the_lowest_kj_per_mol": 7.3}
{"conformer": "5", "shape": "C1-N2-C4-N5 -42°; N2-C4-N5-N6 -56°; C4-N5-N6-H24 31°; C8-C9-C10-O11 171°; C9-C10-O11-H33 -48°; hydrogen bond O11-H···N12 2.17 Å", "energy_above_the_lowest_kj_per_mol": 9.0}

**CN(C)[C@]1(NN)CC[C@@H](CO)NC[C@@H](S)C1**

{"conformer": "1", "shape": "C1-N2-C4-N5 66°; N2-C4-N5-N6 48°; C4-N5-N6-H24 -25°; C8-C9-C10-O11 -177°; C9-C10-O11-H33 -176°; hydrogen bond N6-H···N2 2.25 Å", "energy_above_the_lowest_kj_per_mol": 0.0}
{"conformer": "2", "shape": "C1-N2-C4-N5 172°; N2-C4-N5-N6 50°; C4-N5-N6-H24 93°; C8-C9-C10-O11 -179°; C9-C10-O11-H33 -169°", "energy_above_the_lowest_kj_per_mol": 1.2}
{"conformer": "3", "shape": "C1-N2-C4-N5 58°; N2-C4-N5-N6 48°; C4-N5-N6-H24 -23°; C8-C9-C10-O11 58°; C9-C10-O11-H33 162°; hydrogen bond N6-H···N2 2.24 Å", "energy_above_the_lowest_kj_per_mol": 5.4}
{"conformer": "4", "shape": "C1-N2-C4-N5 -44°; N2-C4-N5-N6 -52°; C4-N5-N6-H24 30°; C8-C9-C10-O11 179°; C9-C10-O11-H33 -172°; hydrogen bond N12-H···O11 2.17 Å", "energy_above_the_lowest_kj_per_mol": 7.4}
{"conformer": "5", "shape": "C1-N2-C4-N5 64°; N2-C4-N5-N6 -180°; C4-N5-N6-H24 86°; C8-C9-C10-O11 -178°; C9-C10-O11-H33 -170°", "energy_above_the_lowest_kj_per_mol": 8.4}

**CSCC(=O)OC(=O)CP(C)C**

{"conformer": "1", "shape": "C1-S2-C3-C4 60°; S2-C3-C4-O5 -106°; C3-C4-O6-C7 -127°; C4-O6-C7-O8 15°; O6-C7-C9-P10 -91°", "energy_above_the_lowest_kj_per_mol": 0.0}
{"conformer": "2", "shape": "C1-S2-C3-C4 68°; S2-C3-C4-O5 -100°; C3-C4-O6-C7 -168°; C4-O6-C7-O8 -152°; O6-C7-C9-P10 55°", "energy_above_the_lowest_kj_per_mol": 6.6}
{"conformer": "3", "shape": "C1-S2-C3-C4 -64°; S2-C3-C4-O5 -8°; C3-C4-O6-C7 55°; C4-O6-C7-O8 5°; O6-C7-C9-P10 -96°", "energy_above_the_lowest_kj_per_mol": 11.2}
{"conformer": "4", "shape": "C1-S2-C3-C4 72°; S2-C3-C4-O5 -89°; C3-C4-O6-C7 -161°; C4-O6-C7-O8 -135°; O6-C7-C9-P10 138°", "energy_above_the_lowest_kj_per_mol": 12.6}
{"conformer": "5", "shape": "C1-S2-C3-C4 -64°; S2-C3-C4-O5 -11°; C3-C4-O6-C7 -77°; C4-O6-C7-O8 -5°; O6-C7-C9-P10 -93°", "energy_above_the_lowest_kj_per_mol": 13.0}